**Electron affinities of radicals (computed, isolated molecules, 298.15 K, ±2 kJ/mol)**

radical	anion	electron affinity (kJ/mol)
O=C([N]CCO)c1cccc(S)c1	O=C([N-]CCO)c1cccc(S)c1	328
[O]CCNC(=O)c1cccc(S)c1	O=C(NCC[O-])c1cccc(S)c1	265
O=C(NCCO)c1cccc([S])c1	O=C(NCCO)c1cccc([S-])c1	273
[O]C(=O)c1cccc(-c2ccccc2)n1	O=C([O-])c1cccc(-c2ccccc2)n1	350
CCOC1(CC[O])CCCC2NCOC21	CCOC1(CC[O-])CCCC2NCOC21	210
CCOC1(CCO)CCCC2[N]COC21	CCOC1(CCO)CCCC2[N-]COC21	139
CC[C](C(=O)NC)C(F)(F)F	CC[C-](C(=O)NC)C(F)(F)F	215
CCC(C(=O)[N]C)C(F)(F)F	CCC(C(=O)[N-]C)C(F)(F)F	298
COC(=O)[CH]OC(=O)CCO	COC(=O)[CH-]OC(=O)CCO	205
COC(=O)COC(=O)[CH]CO	COC(=O)COC(=O)[CH-]CO	216
COC(=O)COC(=O)CC[O]	COC(=O)COC(=O)CC[O-]	213